# Conformers, calculated (isolated molecules, atoms numbered as in the SMILES, hydrogens last, machine-learned potential, ±0.4 kJ/mol)

## O[C@H]1CCC[C@@H]2CNC[C@H]21

conformer	shape	energy above the lowest (kJ/mol)
1	H11-O1-C2-C3 60°; O1 on C2 axial; C7 on C6 equatorial; C9 on C10 equatorial	0.0
2	H11-O1-C2-C3 -61°; O1 on C2 axial; C7 on C6 equatorial; C9 on C10 equatorial	3.6
3	H11-O1-C2-C3 170°	24.1
4	H11-O1-C2-C3 -49°	25.7

## C=C[C@H](O)O/C=C/CCl

conformer	shape	energy above the lowest (kJ/mol)
1	C1-C2-C3-O4 -17°; C2-C3-O4-H14 -52°; C2-C3-O5-C6 -165°; C3-O5-C6-C7 -8°; C6-C7-C8-Cl9 -111°	0.0
2	C1-C2-C3-O4 125°; C2-C3-O4-H14 -51°; C2-C3-O5-C6 -166°; C3-O5-C6-C7 -10°; C6-C7-C8-Cl9 -113°	0.6
3	C1-C2-C3-O4 -19°; C2-C3-O4-H14 -52°; C2-C3-O5-C6 -172°; C3-O5-C6-C7 168°; C6-C7-C8-Cl9 -114°	2.0
4	C1-C2-C3-O4 123°; C2-C3-O4-H14 -53°; C2-C3-O5-C6 -173°; C3-O5-C6-C7 177°; C6-C7-C8-Cl9 -113°	2.3
5	C1-C2-C3-O4 -7°; C2-C3-O4-H14 173°; C2-C3-O5-C6 61°; C3-O5-C6-C7 -174°; C6-C7-C8-Cl9 113°	3.8

## C=C[C@H](O)O/C=C\CCl

conformer	shape	energy above the lowest (kJ/mol)
1	C1-C2-C3-O4 -18°; C2-C3-O4-H14 -53°; C2-C3-O5-C6 -169°; C3-O5-C6-C7 177°; C6-C7-C8-Cl9 -110°	0.0
2	C1-C2-C3-O4 128°; C2-C3-O4-H14 -53°; C2-C3-O5-C6 -169°; C3-O5-C6-C7 -178°; C6-C7-C8-Cl9 -108°	0.8
3	C1-C2-C3-O4 -7°; C2-C3-O4-H14 175°; C2-C3-O5-C6 60°; C3-O5-C6-C7 -178°; C6-C7-C8-Cl9 -110°	2.5
4	C1-C2-C3-O4 -111°; C2-C3-O4-H14 -54°; C2-C3-O5-C6 -174°; C3-O5-C6-C7 179°; C6-C7-C8-Cl9 108°	3.4
5	C1-C2-C3-O4 -112°; C2-C3-O4-H14 -50°; C2-C3-O5-C6 -172°; C3-O5-C6-C7 166°; C6-C7-C8-Cl9 -116°	4.2

## CS(=O)(=O)[C@H](C(=O)O)c1ccccc1

conformer	shape	energy above the lowest (kJ/mol)
1	C1-S2-C5-C6 72°; S2-C5-C6-O7 -62°; C5-C6-O8-H19 -179°; S2-C5-C9-C10 -82°	0.0
2	C1-S2-C5-C6 82°; S2-C5-C6-O7 125°; C5-C6-O8-H19 178°; S2-C5-C9-C10 -77°	8.7
3	C1-S2-C5-C6 170°; S2-C5-C6-O7 145°; C5-C6-O8-H19 9°; S2-C5-C9-C10 -111°; hydrogen bond O8-H···O4 1.81 Å	11.0
4	C1-S2-C5-C6 -172°; S2-C5-C6-O7 -73°; C5-C6-O8-H19 -179°; S2-C5-C9-C10 66°	11.3

## CCC[C@H](Cl)S(C)(=O)=O

conformer	shape	energy above the lowest (kJ/mol)
1	C1-C2-C3-C4 -178°; C2-C3-C4-Cl5 -66°; C3-C4-S6-C7 178°	0.0
2	C1-C2-C3-C4 -59°; C2-C3-C4-Cl5 -62°; C3-C4-S6-C7 178°	0.5
3	C1-C2-C3-C4 -58°; C2-C3-C4-Cl5 -62°; C3-C4-S6-C7 68°	3.5
4	C1-C2-C3-C4 -175°; C2-C3-C4-Cl5 59°; C3-C4-S6-C7 -172°	4.5
5	C1-C2-C3-C4 56°; C2-C3-C4-Cl5 -174°; C3-C4-S6-C7 168°	4.7

## OC[C@H]1CC[C@H]1Cc1ccco1

conformer	shape	energy above the lowest (kJ/mol)
1	H13-O1-C2-C3 35°; O1-C2-C3-C4 177°; C5-C6-C7-C8 -170°; C6-C7-C8-C9 113°	0.0
2	H13-O1-C2-C3 175°; O1-C2-C3-C4 -47°; C5-C6-C7-C8 177°; C6-C7-C8-C9 -121°	3.3
3	H13-O1-C2-C3 -61°; O1-C2-C3-C4 -171°; C5-C6-C7-C8 -62°; C6-C7-C8-C9 112°	3.3
4	H13-O1-C2-C3 -95°; O1-C2-C3-C4 -43°; C5-C6-C7-C8 179°; C6-C7-C8-C9 74°	3.3
5	H13-O1-C2-C3 94°; O1-C2-C3-C4 179°; C5-C6-C7-C8 45°; C6-C7-C8-C9 -79°	3.4